**Bond strengths, calculated (gas phase, 298.15 K, some bonds left out, ±0.5 kcal/mol)**

C=CCOC(=O)C(O)F:

bond: radicals formed | bond dissociation enthalpy (kcal/mol)
- C-H: [CH]=CCOC(=O)C(O)F + hydrogen atom ([H]) | 111.5
- C-H: C=[C]COC(=O)C(O)F + hydrogen atom ([H]) | 110.2
- O-H: C=CCOC(=O)C([O])F + hydrogen atom ([H]) | 108.7
- C-F: C=CCOC(=O)[CH]O + fluorine atom ([F]) | 102.4
- C-O: C=CC[O] + O=[C]C(O)F | 102.2
- C-C: vinyl radical ([CH]=C) + [CH2]OC(=O)C(O)F | 100.4
- C-O: C=CCOC(=O)[CH]F + hydroxyl radical ([OH]) | 97.9
- C-H: C=CCOC(=O)[C](O)F + hydrogen atom ([H]) | 93.2
- C-C: C=CCO[C]=O + O[CH]F | 90.4
- C-H: C=C[CH]OC(=O)C(O)F + hydrogen atom ([H]) | 84.3

CCC(C)(C)CSC:

- C-H: [CH2]C(C)(CC)CSC + hydrogen atom ([H]) | 101.9
- C-H: [CH2]CC(C)(C)CSC + hydrogen atom ([H]) | 100.6
- C-H: [CH2]SCC(C)(C)CC + hydrogen atom ([H]) | 93.1
- C-H: CCC(C)(C)[CH]SC + hydrogen atom ([H]) | 92.1
- C-C: methyl radical ([CH3]) + [CH2]C(C)(C)CSC | 89.1
- C-C: CC[C](C)CSC + methyl radical ([CH3]) | 84.8
- C-C: ethyl radical ([CH2]C) + CSC[C](C)C | 83.4
- C-C: CC[C](C)C + [CH2]SC | 78.4
- C-S: [CH2]C(C)(C)CC + C[S] | 73.2
- C-S: CCC(C)(C)C[S] + methyl radical ([CH3]) | 72.0

CN(CF)C(=O)CC#N:

- C-C: [CH2]C(=O)N(C)CF + [C]#N | 114.5
- C-F: [CH2]N(C)C(=O)CC#N + fluorine atom ([F]) | 108.8
- C-H: CN([CH]F)C(=O)CC#N + hydrogen atom ([H]) | 99.4
- C-H: [CH2]N(CF)C(=O)CC#N + hydrogen atom ([H]) | 96.4
- C-N: C[N]C(=O)CC#N + [CH2]F | 95.8
- C-N: C[N]CF + N#CC[C]=O | 94.0
- C-N: methyl radical ([CH3]) + N#CCC(=O)[N]CF | 93.9
- C-H: CN(CF)C(=O)[CH]C#N + hydrogen atom ([H]) | 92.8
- C-C: CN([C]=O)CF + [CH2]C#N | 76.6

Oc1cncc(F)c1:

- C-F: Oc1c[c]cnc1 + fluorine atom ([F]) | 125.2
- C-H: Oc1[c]c(F)cnc1 + hydrogen atom ([H]) | 116.3
- C-O: hydroxyl radical ([OH]) + Fc1c[c]cnc1 | 111.2
- C-H: Oc1cn[c]c(F)c1 + hydrogen atom ([H]) | 109.3
- C-H: Oc1[c]ncc(F)c1 + hydrogen atom ([H]) | 107.2
- O-H: [O]c1cncc(F)c1 + hydrogen atom ([H]) | 88.7

NCCC(O)C(O)S:

- O-H: NCCC([O])C(O)S + hydrogen atom ([H]) | 110.1
- O-H: NCCC(O)C([O])S + hydrogen atom ([H]) | 108.6
- C-H: NC[CH]C(O)C(O)S + hydrogen atom ([H]) | 101.1
- N-H: [NH]CCC(O)C(O)S + hydrogen atom ([H]) | 100.8
- C-O: NCC[CH]C(O)S + hydroxyl radical ([OH]) | 97.9
- C-H: N[CH]CC(O)C(O)S + hydrogen atom ([H]) | 93.3
- C-H: NCCC(O)[C](O)S + hydrogen atom ([H]) | 92.1
- C-H: NCC[C](O)C(O)S + hydrogen atom ([H]) | 92.1
- C-O: NCCC(O)[CH]S + hydroxyl radical ([OH]) | 91.8
- C-C: [CH2]CN + O[CH]C(O)S | 89.2
- C-N: amino radical ([NH2]) + [CH2]CC(O)C(O)S | 89.0
- S-H: NCCC(O)C(O)[S] + hydrogen atom ([H]) | 88.5
- C-C: [CH2]N + [CH2]C(O)C(O)S | 86.1
- C-C: NCC[CH]O + O[CH]S | 81.4
- C-S: NCCC(O)[CH]O + sulfanyl radical ([SH]) | 72.3

CCC=CCC(=O)OC:

- C-H: CCC=[C]CC(=O)OC + hydrogen atom ([H]) | 109.8
- C-H: CC[C]=CCC(=O)OC + hydrogen atom ([H]) | 108.3
- C-H: [CH2]CC=CCC(=O)OC + hydrogen atom ([H]) | 101.7
- C-C: ethyl radical ([CH2]C) + [CH]=CCC(=O)OC | 100.6
- C-O: CCC=CC[C]=O + methoxy radical (C[O]) | 99.9
- C-H: [CH2]OC(=O)CC=CCC + hydrogen atom ([H]) | 99.4
- C-C: [CH]=CCC + [CH2]C(=O)OC | 97.2
- C-O: CCC=CCC([O])=O + methyl radical ([CH3]) | 87.4
- C-H: C[CH]C=CCC(=O)OC + hydrogen atom ([H]) | 85.0
- C-H: CCC=C[CH]C(=O)OC + hydrogen atom ([H]) | 80.7
- C-C: [CH2]C=CCC + CO[C]=O | 78.6
- C-C: methyl radical ([CH3]) + [CH2]C=CCC(=O)OC | 75.2